# Calculated tautomeric equilibria (isolated molecules, 298.15 K, machine-learned potential, ±0.02 eV)

tautomer A           tautomer B           ΔH (A to B) (eV)  ΔG (A to B) (eV)
COC(O)C(=O)OCC(=O)O  COC(=O)C(O)OCC(=O)O  0.009             0.002
COC(O)C(=O)OCC(=O)O  COC(O)=C(O)OCC(=O)O  1.153             1.166
COC(O)C(=O)OCC(=O)O  COC(O)=C(O)OC=C(O)O  2.255             2.249
COC(O)C(=O)OCC(=O)O  COC(=O)C(O)OC=C(O)O  0.966             0.958
CC(C)(C)COC(=O)NCCl  CC(C)(C)COC(O)=NCCl  0.810             0.826